Reaction thermochemistry, calculated (isolated molecules, 298.15 K, ±0.03 eV):

reaction: type, ΔH (eV), Gibbs energy of reaction (eV)
acetic acid (CC(=O)O) + CN(C)c1cc(N)cc(N)c1 → CC(=O)Nc1cc(N)cc(N(C)C)c1 + water (O): reverse of the hydrolysis of the C(=O)-N bond, -0.085, -0.028